Computed tautomers (isolated molecules, 298.15 K, ±1.4 to 3 kJ/mol):

| tautomer A | tautomer B | ΔH (A to B) (kJ/mol) | ΔG (A to B) (kJ/mol) | B at equilibrium (%) |
| --- | --- | --- | --- | --- |
| CN(C)N1CCC(N)CC1=O | CN(C)N1CCC(N)C=C1O | 81.5 | 82.2 | <1 |
| CC(=O)OC=CC(C=O)C1CO1 | CC(=O)OC=CC(=CO)C1CO1 | -3.1 | -0.4 | 54 |
| CC(=O)OC=CC(C=O)C1CO1 | C=C(O)OC=CC(=CO)C1CO1 | 115.8 | 121.6 | <1 |
| CC(=O)OC=CC(C=O)C1CO1 | C=C(O)OC=CC(C=O)C1CO1 | 99.4 | 108.0 | <1 |
| NCCNC(=O)C(N)O | NCCNC(O)C(N)=O | 15.0 | 16.2 | <1 |
| NCCNC(=O)C(N)O | NCCN=C(O)C(N)O | 56.8 | 57.9 | <1 |
| NCCNC(=O)C(N)O | NCCNC(O)=C(N)O | 121.3 | 123.5 | <1 |
| NCCNC(=O)C(N)O | N=C(O)C(O)NCCN | 58.3 | 62.9 | <1 |
| CC(=O)c1cccc(C(=O)OCC(=O)O)c1 | C=C(O)c1cccc(C(=O)OC=C(O)O)c1 | 152.9 | 155.4 | <1 |
| CC(=O)c1cccc(C(=O)OCC(=O)O)c1 | CC(=O)c1cccc(C(=O)OC=C(O)O)c1 | 102.7 | 103.6 | <1 |
| CC(=O)c1cccc(C(=O)OCC(=O)O)c1 | C=C(O)c1cccc(C(=O)OCC(=O)O)c1 | 52.4 | 53.8 | <1 |
| CS(=O)(=O)c1ccc2ccc(O)nc2c1 | CS(=O)(=O)c1ccc2c(c1)=NC(=O)CC=2 | 154.9 | 151.0 | <1 |
| CS(=O)(=O)c1ccc2ccc(O)nc2c1 | CS(=O)(=O)c1ccc2ccc(=O)[nH]c2c1 | -10.2 | -11.1 | 99 |
| CC(=O)OCC=CC#N | C=C(O)OCC=CC#N | 109.5 | 111.5 | <1 |
| O=C(O)CC(=Cc1ccco1)C1CC1 | OC(O)=CC(=Cc1ccco1)C1CC1 | 86.7 | 86.2 | <1 |
| C#CC(=O)CC(=O)C(C)C | C#CC(=O)CC(O)=C(C)C | 35.5 | 35.2 | <1 |
| C#CC(=O)CC(=O)C(C)C | C#CC(=O)C=C(O)C(C)C | -20.6 | -16.3 | >99 |
| C#CC(=O)CC(=O)C(C)C | C#CC(O)=CC(=O)C(C)C | -21.2 | -17.1 | >99 |
| C#CC(=O)CC(=O)C(C)C | C#CC(O)=CC(O)=C(C)C | 45.3 | 44.2 | <1 |
| CC(=O)Oc1ccc(C(F)(F)F)cn1 | C=C(O)Oc1ccc(C(F)(F)F)cn1 | 85.9 | 90.3 | <1 |
| C=CCC(=NO)c1cccs1 | C=CCC(N=O)c1cccs1 | 81.5 | 78.5 | <1 |
| CC(Cl)CC(N)=O | CC(Cl)C=C(N)O | 92.7 | 95.1 | <1 |
| CC(Cl)CC(N)=O | CC(Cl)CC(=N)O | 49.6 | 50.6 | <1 |